Bonds broken and formed (computed, gas phase, 298.15 K, bond dissociation enthalpies in kcal/mol, ±0.5 kcal/mol):

C=CCC1OC1C1CC1 + O → OC1OC1C1CC1 + C=CC: ΔH 6.9 kcal/mol
  broken: C-C in C=CCC1OC1C1CC1 82.0, O-H in O 118.6
  formed: C-O in OC1OC1C1CC1 106.3, C-H in C=CC 87.4

CNC(=O)C(N)CO + CCl → CNC(=O)C(C)N + OCCl: ΔH 0.1 kcal/mol
  broken: C-C in CNC(=O)C(N)CO 74.1, C-Cl in CCl 83.6
  formed: C-C in CNC(=O)C(C)N 74.4, C-Cl in OCCl 83.2

OCC(=S)CC1CCC1 + ClCl → ClC1CCC1 + OCC(=S)CCl: ΔH -18.1 kcal/mol
  broken: C-C in OCC(=S)CC1CCC1 75.4, Cl-Cl in ClCl 57.8
  formed: C-Cl in ClC1CCC1 87.2, C-Cl in OCC(=S)CCl 64.1

CCOC(=O)C(N)C=O + OO → NC(C=O)C(=O)OCO + CO: ΔH -51.4 kcal/mol
  broken: C-C in CCOC(=O)C(N)C=O 91.2, O-O in OO 50.1
  formed: C-O in NC(C=O)C(=O)OCO 100.9, C-O in CO 91.8

C=CCC=NC[N+](=O)[O-] + F → O=[N+]([O-])CN=CCF + C=C: ΔH 16.8 kcal/mol
  broken: C-C in C=CCC=NC[N+](=O)[O-] 89.9, F-H in F 136.3
  formed: C-F in O=[N+]([O-])CN=CCF 98.9, C-H in C=C 110.5